Enthalpies of homolysis (calculated, gas phase, 298.15 K, from a machine-learned potential, ±0.02 eV)

N#CCC=CC(=O)Cc1ccccc1:

bond: radicals formed, enthalpy of homolysis (eV)
C-C: N#CCC=C[C]=O + [CH2]c1ccccc1 (benzyl radical), 3.141
C-H: N#C[CH]C=CC(=O)Cc1ccccc1 + [H] (hydrogen atom), 3.460
C-H: N#CCC=CC(=O)[CH]c1ccccc1 + [H] (hydrogen atom), 3.595
C-C: [CH2]C#N + [CH]=CC(=O)Cc1ccccc1, 4.091
C-C: [CH2]C(=O)C=CCC#N + [c]1ccccc1 (phenyl radical), 4.180
C-C: [CH]=CCC#N + O=[C]Cc1ccccc1, 4.240
C-C: [C]#N + [CH2]C=CC(=O)Cc1ccccc1, 4.441
C-H: N#CCC=[C]C(=O)Cc1ccccc1 + [H] (hydrogen atom), 4.702
C-H: N#CC[C]=CC(=O)Cc1ccccc1 + [H] (hydrogen atom), 4.795
C-H: N#CCC=CC(=O)Cc1c[c]ccc1 + [H] (hydrogen atom), 4.893
C-H: N#CCC=CC(=O)Cc1cc[c]cc1 + [H] (hydrogen atom), 4.901
C-H: N#CCC=CC(=O)Cc1[c]cccc1 + [H] (hydrogen atom), 4.906

C#CCC1COC(=O)C1:

C-C: C#C[CH2] + O=C1C[CH]CO1, 3.359
C-H: C#C[CH]C1COC(=O)C1 + [H] (hydrogen atom), 3.872
C-H: C#CCC1[CH]C(=O)OC1 + [H] (hydrogen atom), 4.172
C-H: C#CCC1[CH]OC(=O)C1 + [H] (hydrogen atom), 4.223
C-H: C#CC[C]1COC(=O)C1 + [H] (hydrogen atom), 4.268
C-C: [C]#C + [CH2]C1COC(=O)C1, 5.460
C-H: [C]#CCC1COC(=O)C1 + [H] (hydrogen atom), 5.788